Conformers (calculated, gas phase, atoms numbered as in the SMILES, hydrogens last, ±0.4 kJ/mol)

C#CCC[C@H](F)C(C)=O

conformer: shape | relative energy (kJ/mol)
1: C2-C3-C4-C5 -62°; C3-C4-C5-F6 -62°; C4-C5-C7-C8 121° | 0.00
2: C2-C3-C4-C5 178°; C3-C4-C5-F6 -62°; C4-C5-C7-C8 113° | 2.54
3: C2-C3-C4-C5 65°; C3-C4-C5-F6 49°; C4-C5-C7-C8 126° | 2.90
4: C2-C3-C4-C5 -178°; C3-C4-C5-F6 60°; C4-C5-C7-C8 123° | 3.10
5: C2-C3-C4-C5 64°; C3-C4-C5-F6 -168°; C4-C5-C7-C8 102° | 4.05

O=C/C(Cc1nc(Br)no1)=N/O

1: O1-C2-C3-C4 -2°; C2-C3-C4-C5 -112°; C3-C4-C5-N6 31°; C3-N11-O12-H16 -179° | 0.00
2: O1-C2-C3-C4 0°; C2-C3-C4-C5 120°; C3-C4-C5-N6 145°; C3-N11-O12-H16 179° | 1.23

CO/C=C/[C@H](O)c1ccc(N)cc1

1: C1-O2-C3-C4 0°; C3-C4-C5-O6 -115°; C4-C5-O6-H20 45°; C4-C5-C7-C8 -76°; C9-C10-N11-H23 157° | 0.00
2: C1-O2-C3-C4 -1°; C3-C4-C5-O6 -116°; C4-C5-O6-H20 -169°; C4-C5-C7-C8 75°; C9-C10-N11-H23 -27° | 1.79
3: C1-O2-C3-C4 0°; C3-C4-C5-O6 -116°; C4-C5-O6-H20 -168°; C4-C5-C7-C8 -104°; C9-C10-N11-H23 -27° | 1.95
4: C1-O2-C3-C4 0°; C3-C4-C5-O6 2°; C4-C5-O6-H20 -167°; C4-C5-C7-C8 -122°; C9-C10-N11-H23 27° | 2.20
5: C1-O2-C3-C4 -1°; C3-C4-C5-O6 12°; C4-C5-O6-H20 60°; C4-C5-C7-C8 58°; C9-C10-N11-H23 28° | 7.49

C/C=C\C(=O)CSC

1: C2-C3-C4-O5 -17°; C3-C4-C6-S7 77°; C4-C6-S7-C8 66° | 0.00
2: C2-C3-C4-O5 7°; C3-C4-C6-S7 72°; C4-C6-S7-C8 64° | 0.94
3: C2-C3-C4-O5 -13°; C3-C4-C6-S7 177°; C4-C6-S7-C8 67° | 9.44

CC(C)c1c(C(=O)O)cnnc1O[C@H](O)c1ccccc1

1: C1-C2-C4-C5 -122°; C4-C5-C6-O7 -33°; C5-C6-O8-H29 177°; N11-C12-O13-C14 8°; C12-O13-C14-O15 -69°; hydrogen bond O15-H···N11 2.08 Å | 0.00
2: C1-C2-C4-C5 -114°; C4-C5-C6-O7 -138°; C5-C6-O8-H29 178°; N11-C12-O13-C14 7°; C12-O13-C14-O15 -68°; hydrogen bond O15-H···N11 2.08 Å | 3.33
3: C1-C2-C4-C5 -88°; C4-C5-C6-O7 44°; C5-C6-O8-H29 -176°; N11-C12-O13-C14 6°; C12-O13-C14-O15 -67°; hydrogen bond O15-H···N11 2.08 Å | 6.00
4: C1-C2-C4-C5 89°; C4-C5-C6-O7 -47°; C5-C6-O8-H29 176°; N11-C12-O13-C14 8°; C12-O13-C14-O15 -68°; hydrogen bond O15-H···N11 2.08 Å | 6.29
5: C1-C2-C4-C5 -92°; C4-C5-C6-O7 -124°; C5-C6-O8-H29 177°; N11-C12-O13-C14 6°; C12-O13-C14-O15 -68°; hydrogen bond O15-H···N11 2.09 Å | 9.57

C=C[C@]1(C(N)=O)C[C@H]2OC[C@H](F)[C@@]2(O)C1

1: C1-C2-C3-C4 116°; C2-C3-C4-N5 -68°; C3-C4-N5-H19 171°; C11-C13-O14-H27 -41° | 0.00
2: C1-C2-C3-C4 -10°; C2-C3-C4-N5 -71°; C3-C4-N5-H19 175°; C11-C13-O14-H27 -41° | 0.84
3: C1-C2-C3-C4 -104°; C2-C3-C4-N5 -67°; C3-C4-N5-H19 -24°; C11-C13-O14-H27 -40° | 4.13
4: C1-C2-C3-C4 -149°; C2-C3-C4-N5 -171°; C3-C4-N5-H19 10°; C11-C13-O14-H27 -44°; hydrogen bond N5-H···O9 1.96 Å | 7.03
5: C1-C2-C3-C4 129°; C2-C3-C4-N5 -162°; C3-C4-N5-H19 -9°; C11-C13-O14-H27 -44°; hydrogen bond N5-H···O9 1.95 Å | 9.94